Proton affinities, calculated (isolated molecules, 298.15 K, from a machine-learned potential, ±1.9 kJ/mol)

C=C(C)C=CC(=O)O

| ion formed | atom | proton affinity (kJ/mol) |
| --- | --- | --- |
| C=C(C)C=CC(O)=[OH+] | O | 840 |

C=C(C)C=CN

| ion formed | atom | proton affinity (kJ/mol) |
| --- | --- | --- |
| C=C(C)C=C[NH3+] | N | 878 |

C=C(C)C=CN(C)C

| ion formed | atom | proton affinity (kJ/mol) |
| --- | --- | --- |
| C=C(C)C=C[NH+](C)C | N | 930 |

C=C(C)C=COC

| ion formed | atom | proton affinity (kJ/mol) |
| --- | --- | --- |
| C=C(C)C=C[OH+]C | O | 778 |

C=C(C)C=CP(C)C

| ion formed | atom | proton affinity (kJ/mol) |
| --- | --- | --- |
| C=C(C)C=C[PH+](C)C | P | 968 |

C=CB(O)O

| ion formed | atom | proton affinity (kJ/mol) |
| --- | --- | --- |
| C=CB(O)[OH2+] | O | 757 |